Calculated bond lengths and angles of C=C/C=C\C(=O)CCl (gas phase, atoms numbered as in the SMILES, hydrogens last)

bond	length (Å)
C1=C2	1.341
C2-C3	1.450
C3=C4	1.349
C4-C5	1.474
C5=O6	1.216
C5-C7	1.520
C7-Cl8	1.782

angle	value (degrees)
C1-C2-C3	120.8
C2-C3-C4	127.8
C3-C4-C5	125.7
C4-C5-O6	125.0
C4-C5-C7	116.3
O6-C5-C7	118.6
C5-C7-Cl8	111.5